Bond strengths (calculated, isolated molecules, 298.15 K, some bonds left out, ±0.03 eV):

CNc1ccc(C(C)C)cc1:

bond: radicals formed | bond dissociation enthalpy (eV)
- C-N: methyl radical, [CH3] + CC(C)c1ccc([NH])cc1 | 3.077
- C-N: C[NH] + CC(C)c1cc[c]cc1 | 4.343
- C-C: CNc1cc[c]cc1 + isopropyl radical, C[CH]C | 4.389
- C-C: C[CH]c1ccc(NC)cc1 + methyl radical, [CH3] | 3.283
- C-H: [CH2]Nc1ccc(C(C)C)cc1 + hydrogen atom, [H] | 3.962
- N-H: C[N]c1ccc(C(C)C)cc1 + hydrogen atom, [H] | 3.790
- C-H: CNc1[c]cc(C(C)C)cc1 + hydrogen atom, [H] | 4.878
- C-H: CNc1c[c]c(C(C)C)cc1 + hydrogen atom, [H] | 4.863
- C-H: CNc1ccc([C](C)C)cc1 + hydrogen atom, [H] | 3.749
- C-H: [CH2]C(C)c1ccc(NC)cc1 + hydrogen atom, [H] | 4.398

CNc1ccc(C)c(CCC2CCCC(CN)C2O)c1N:

- C-N: methyl radical, [CH3] + Cc1ccc([NH])c(N)c1CCC1CCCC(CN)C1O | 2.769
- C-N: C[NH] + Cc1cc[c]c(N)c1CCC1CCCC(CN)C1O | 4.352
- C-C: CNc1cc[c]c(CCC2CCCC(CN)C2O)c1N + methyl radical, [CH3] | 4.409
- C-C: CNc1ccc(C)[c]c1N + [CH2]CC1CCCC(CN)C1O | 4.467
- C-C: [CH2]c1c(C)ccc(NC)c1N + [CH2]C1CCCC(CN)C1O | 3.340
- C-C: [CH2]Cc1c(C)ccc(NC)c1N + NCC1CCC[CH]C1O | 3.846
- C-C: CNc1ccc(C)c(CCC2CCC[CH]C2O)c1N + [CH2]N | 3.642
- C-N: [CH2]C1CCCC(CCc2c(C)ccc(NC)c2N)C1O + amino radical, [NH2] | 3.815
- C-O: CNc1ccc(C)c(CCC2[CH]C(CN)CCC2)c1N + hydroxyl radical, [OH] | 4.339
- C-N: CNc1[c]c(CCC2CCCC(CN)C2O)c(C)cc1 + amino radical, [NH2] | 4.614
- C-H: [CH2]Nc1ccc(C)c(CCC2CCCC(CN)C2O)c1N + hydrogen atom, [H] | 4.119
- N-H: C[N]c1ccc(C)c(CCC2CCCC(CN)C2O)c1N + hydrogen atom, [H] | 3.690
- C-H: CNc1[c]cc(C)c(CCC2CCCC(CN)C2O)c1N + hydrogen atom, [H] | 5.054
- C-H: CNc1c[c]c(C)c(CCC2CCCC(CN)C2O)c1N + hydrogen atom, [H] | 4.987
- C-H: [CH2]c1ccc(NC)c(N)c1CCC1CCCC(CN)C1O + hydrogen atom, [H] | 4.065
- C-H: CNc1ccc(C)c([CH]CC2CCCC(CN)C2O)c1N + hydrogen atom, [H] | 4.081
- C-H: CNc1ccc(C)c(C[CH]C2CCCC(CN)C2O)c1N + hydrogen atom, [H] | 4.411
- C-H: CNc1ccc(C)c(CC[C]2CCCC(CN)C2O)c1N + hydrogen atom, [H] | 4.201
- C-H: CNc1ccc(C)c(CCC2[CH]CCC(CN)C2O)c1N + hydrogen atom, [H] | 4.385
- C-H: CNc1ccc(C)c(CCC2CC[CH]C(CN)C2O)c1N + hydrogen atom, [H] | 4.281
- C-H: CNc1ccc(C)c(CCC2CCCC([CH]N)C2O)c1N + hydrogen atom, [H] | 4.113
- N-H: CNc1ccc(C)c(CCC2CCCC(C[NH])C2O)c1N + hydrogen atom, [H] | 4.556
- O-H: CNc1ccc(C)c(CCC2CCCC(CN)C2[O])c1N + hydrogen atom, [H] | 4.666
- N-H: CNc1ccc(C)c(CCC2CCCC(CN)C2O)c1[NH] + hydrogen atom, [H] | 3.795